# Vibrations (calculated, gas phase, harmonic)

## COc1cc(CN(CCO)c2ccccc2)ccc1S(C)(=O)=O, C17H21NO4S

Frequencies (harmonic, cm-1): 15, 28, 42, 56, 60, 75, 81, 111, 112, 138, 158, 163, 178, 199, 212, 232, 250, 276, 286, 300, 333, 337, 369, 384, 386, 414, 423, 452, 469, 509, 519, 527, 540, 546, 571, 601, 623, 627, 666, 708, 731, 742, 762, 766, 786, 832, 837, 864, 885, 896, 902, 939, 978, 979, 980, 992, 996, 999, 1010, 1042, 1060, 1068, 1097, 1102, 1115, 1124, 1161, 1175, 1177, 1182, 1193, 1204, 1216, 1220, 1234, 1256, 1283, 1293, 1313, 1321, 1339, 1348, 1371, 1375, 1381, 1385, 1396, 1422, 1436, 1446, 1458, 1470, 1483, 1489, 1496, 1503, 1508, 1512, 1514, 1528, 1542, 1625, 1626, 1648, 1654, 3002, 3020, 3029, 3033, 3062, 3073, 3100, 3102, 3114, 3166, 3167, 3181, 3186, 3188, 3194, 3202, 3204, 3208, 3213, 3215, 3801
Zero-point energy: 226.0 kcal/mol
Entropy at 298.15 K (vibrations below 60 cm^-1 counted as 60): 654.7 J/(mol K)
Rotational constants (GHz): 0.414, 0.117, 0.107

## COc1cc(CN)c(C=O)cc1/C=N/[C@H]1CCC[C@@H](C(F)(F)F)C1, C17H21F3N2O2

Frequencies (harmonic, cm-1): 11, 24, 35, 50, 63, 68, 102, 106, 122, 127, 146, 166, 173, 182, 221, 246, 247, 250, 271, 282, 300, 314, 330, 351, 358, 367, 391, 419, 434, 462, 472, 492, 507, 517, 565, 569, 588, 631, 652, 690, 702, 738, 762, 798, 805, 846, 872, 876, 887, 893, 903, 922, 940, 946, 964, 977, 996, 1024, 1056, 1063, 1091, 1102, 1109, 1124, 1131, 1142, 1152, 1165, 1182, 1189, 1200, 1209, 1218, 1240, 1245, 1280, 1288, 1291, 1307, 1317, 1318, 1334, 1344, 1354, 1374, 1375, 1384, 1386, 1387, 1394, 1417, 1422, 1431, 1456, 1488, 1491, 1492, 1496, 1498, 1508, 1514, 1516, 1540, 1607, 1654, 1654, 1691, 1741, 2932, 2939, 3024, 3032, 3036, 3037, 3045, 3052, 3052, 3066, 3085, 3089, 3102, 3106, 3106, 3118, 3164, 3180, 3206, 3502, 3592
Zero-point energy: 230.1 kcal/mol
Entropy at 298.15 K (vibrations below 60 cm^-1 counted as 60): 666.9 J/(mol K)
Rotational constants (GHz): 0.415, 0.083, 0.077